Dissociation curves of trimethylamine (CN(C)C) and nitromethane (C[N+](=O)[O-]), N···N, computed (isolated molecules, molecules kept rigid in the shapes that they have in contact, zero with the same shapes far apart, machine-learned potential, ±0.1 kcal/mol)

| distance (Å) | energy (kcal/mol) |
| --- | --- |
| 2.72 | -3.2 |
| 2.92 | -5.6 |
| 3.12 | -6.2 |
| 3.32 | -5.9 |
| 3.52 | -5.2 |
| 3.82 | -4.1 |
| 4.12 | -3.1 |
| 4.62 | -1.9 |
| 5.12 | -1.2 |
| 6.12 | -0.5 |
| 7.12 | -0.3 |
| 9.12 | -0.1 |